Computed electron affinities of radicals (gas phase, 298.15 K, from a machine-learned potential, ±0.5 kcal/mol):

{"radical": "CCc1ccc([O])o1", "anion": "CCc1ccc([O-])o1", "electron_affinity_kcal_per_mol": 37.7}
{"radical": "[NH]C(=O)CC(O)CC(N)=O", "anion": "[NH-]C(=O)CC(O)CC(N)=O", "electron_affinity_kcal_per_mol": 84.6}
{"radical": "NC(=O)[CH]C(O)CC(N)=O", "anion": "NC(=O)[CH-]C(O)CC(N)=O", "electron_affinity_kcal_per_mol": 52.9}
{"radical": "NC(=O)CC([O])CC(N)=O", "anion": "NC(=O)CC([O-])CC(N)=O", "electron_affinity_kcal_per_mol": 80.5}
{"radical": "CSC1C[CH]C(=O)C(C(N)=O)C1", "anion": "CSC1C[CH-]C(=O)C(C(N)=O)C1", "electron_affinity_kcal_per_mol": 55.6}
{"radical": "CSC1CCC(=O)[C](C(N)=O)C1", "anion": "CSC1CCC(=O)[C-](C(N)=O)C1", "electron_affinity_kcal_per_mol": 63.9}
{"radical": "CSC1CCC(=O)C(C([NH])=O)C1", "anion": "CSC1CCC(=O)C(C([NH-])=O)C1", "electron_affinity_kcal_per_mol": 77.2}
{"radical": "[C]#CC1CCOC1=O", "anion": "[C-]#CC1CCOC1=O", "electron_affinity_kcal_per_mol": 78.5}
{"radical": "C#C[C]1CCOC1=O", "anion": "C#C[C-]1CCOC1=O", "electron_affinity_kcal_per_mol": 47.7}